Electron affinities of radicals (computed, isolated molecules, 298.15 K, from a machine-learned potential, ±0.02 eV)

radical                     anion                        electron affinity (eV)
[CH2]S(=O)(=O)c1coc(Br)n1   [CH2-]S(=O)(=O)c1coc(Br)n1   2.671
C=Cc1ccc([O])nn1            C=Cc1ccc([O-])nn1            3.069
[C]#Cc1cccc(NC(C)=O)c1CO    [C-]#Cc1cccc(NC(C)=O)c1CO    3.480
C#Cc1cccc([N]C(C)=O)c1CO    C#Cc1cccc([N-]C(C)=O)c1CO    3.176
C#Cc1cccc(NC([CH2])=O)c1CO  C#Cc1cccc(NC([CH2-])=O)c1CO  2.233
CS[CH]C(=O)c1cccc(CN)c1     CS[CH-]C(=O)c1cccc(CN)c1     2.090
CSCC(=O)c1cccc(C[NH])c1     CSCC(=O)c1cccc(C[NH-])c1     1.340
CC[N]S(=O)(=O)CBr           CC[N-]S(=O)(=O)CBr           3.269
CCNS(=O)(=O)[CH]Br          CCNS(=O)(=O)[CH-]Br          2.448
[O]CC1CCN(O)CC1             [O-]CC1CCN(O)CC1             1.996
[O]N1CCC(CO)CC1             [O-]N1CCC(CO)CC1             0.709
N#Cc1nc(C([O])=O)c[nH]1     N#Cc1nc(C(=O)[O-])c[nH]1     3.851
N#CC1=NC(C(=O)O)=C[N]1      N#Cc1nc(C(=O)O)c[n-]1        4.375
[C]#CCC(=O)CC(=O)OC         [C-]#CCC(=O)CC(=O)OC         3.438
C#C[CH]C(=O)CC(=O)OC        C#C[CH-]C(=O)CC(=O)OC        2.311
C#CCC(=O)[CH]C(=O)OC        C#CCC(=O)[CH-]C(=O)OC        2.984